**Geometry and vibrations of CO[C@](O)(F)CO, C3H7FO3, calculated (gas phase, Å, at the energy minimum)**

Vibrational wavenumbers, cm⁻¹: 95, 119, 178, 195, 311, 358, 376, 431, 492, 541, 558, 693, 803, 923, 1022, 1058, 1114, 1170, 1189, 1214, 1236, 1311, 1364, 1403, 1459, 1499, 1505, 1507, 1522, 3062, 3079, 3144, 3155, 3172, 3781, 3835
Zero-point energy: 69.9 kcal/mol
Entropy at 298.15 K (vibrations below 60 cm^-1 counted as 60): 359.4 J/(mol K)
Rotational constants (GHz): 5.100, 1.837, 1.825

14
CO[C@](O)(F)CO
H 1.236 -2.193 0.448
H -0.968 1.145 1.517
O -2.084 1.421 -0.149
H -1.947 1.692 -1.060
C -0.811 1.283 0.451
F 0.096 0.306 -1.467
C 1.774 -1.302 0.133
C -0.125 0.051 -0.104
O 1.063 -0.123 0.518
H -1.805 -0.795 -0.242
H -0.175 2.151 0.283
O -0.908 -1.071 -0.021
H 2.731 -1.245 0.638
H 1.924 -1.320 -0.944